Calculated conformers (gas phase, atoms numbered as in the SMILES, hydrogens last, ±0.4 kJ/mol)

CC(=O)Nc1ccc(C#N)c(F)c1C(=O)Oc1ncnc(CN)n1

conformer	shape	energy above the lowest (kJ/mol)
1	C1-C2-N4-C5 178°; C2-N4-C5-C6 -9°; C11-C13-C14-O15 -159°; C13-C14-O16-C17 -172°; C14-O16-C17-N18 -114°; hydrogen bond N4-H···O15 1.83 Å	0.0
2	C1-C2-N4-C5 180°; C2-N4-C5-C6 5°; C11-C13-C14-O15 165°; C13-C14-O16-C17 166°; C14-O16-C17-N18 -59°; hydrogen bond N4-H···O15 1.81 Å	0.9
3	C1-C2-N4-C5 -179°; C2-N4-C5-C6 -6°; C11-C13-C14-O15 -161°; C13-C14-O16-C17 -171°; C14-O16-C17-N18 -118°; hydrogen bond N4-H···O15 1.82 Å	2.4
4	C1-C2-N4-C5 -179°; C2-N4-C5-C6 5°; C11-C13-C14-O15 163°; C13-C14-O16-C17 172°; C14-O16-C17-N18 -70°; hydrogen bond N4-H···O15 1.81 Å	3.0
5	C1-C2-N4-C5 -178°; C2-N4-C5-C6 -7°; C11-C13-C14-O15 -161°; C13-C14-O16-C17 -180°; C14-O16-C17-N18 -95°; hydrogen bond N4-H···O15 1.82 Å	3.9

CC(=O)Nc1ccc(C(=O)Cc2ccc(N)c(S)c2)c2c1NCC2

conformer	shape	energy above the lowest (kJ/mol)
1	C1-C2-N4-C5 179°; C2-N4-C5-C6 -139°; C7-C8-C9-O10 -168°; C8-C9-C11-C12 -80°; C9-C11-C12-C13 136°; hydrogen bond N22-H···O3 1.95 Å	0.0
2	C1-C2-N4-C5 176°; C2-N4-C5-C6 -137°; C7-C8-C9-O10 -174°; C8-C9-C11-C12 -180°; C9-C11-C12-C13 -69°; hydrogen bond N22-H···O3 1.95 Å	3.6
3	C1-C2-N4-C5 -176°; C2-N4-C5-C6 138°; C7-C8-C9-O10 170°; C8-C9-C11-C12 -171°; C9-C11-C12-C13 95°; hydrogen bond N22-H···O3 1.95 Å	7.2
4	C1-C2-N4-C5 -177°; C2-N4-C5-C6 8°; C7-C8-C9-O10 -172°; C8-C9-C11-C12 -80°; C9-C11-C12-C13 -51°	7.3
5	C1-C2-N4-C5 179°; C2-N4-C5-C6 -16°; C7-C8-C9-O10 -172°; C8-C9-C11-C12 -79°; C9-C11-C12-C13 -49°	8.1

CC(=O)Nc1ccc(C(=O)N[C@]2(F)CCC[C@H]2N)nc1

conformer	shape	energy above the lowest (kJ/mol)
1	C1-C2-N4-C5 -177°; C2-N4-C5-C6 175°; C7-C8-C9-O10 1°; C8-C9-N11-C12 -171°; C9-N11-C12-F13 78°	0.0
2	C1-C2-N4-C5 -179°; C2-N4-C5-C6 -1°; C7-C8-C9-O10 -1°; C8-C9-N11-C12 173°; C9-N11-C12-F13 -76°; hydrogen bond N18-H···O10 2.16 Å	2.2
3	C1-C2-N4-C5 -178°; C2-N4-C5-C6 -178°; C7-C8-C9-O10 0°; C8-C9-N11-C12 -178°; C9-N11-C12-F13 180°	5.4
4	C1-C2-N4-C5 177°; C2-N4-C5-C6 3°; C7-C8-C9-O10 -2°; C8-C9-N11-C12 171°; C9-N11-C12-F13 -179°	5.7
5	C1-C2-N4-C5 177°; C2-N4-C5-C6 -178°; C7-C8-C9-O10 -1°; C8-C9-N11-C12 172°; C9-N11-C12-F13 -64°; hydrogen bond N11-H···N19 2.15 Å	9.5

CC(=O)Nc1ccc(C(=O)N[C@]2(F)CCC[C@@H]2N)nc1

conformer	shape	energy above the lowest (kJ/mol)
1	C1-C2-N4-C5 176°; C2-N4-C5-C6 5°; C7-C8-C9-O10 1°; C8-C9-N11-C12 172°; C9-N11-C12-F13 -84°; hydrogen bond N11-H···N19 2.15 Å	0.0
2	C1-C2-N4-C5 -177°; C2-N4-C5-C6 180°; C7-C8-C9-O10 0°; C8-C9-N11-C12 173°; C9-N11-C12-F13 -85°; hydrogen bond N11-H···N19 2.14 Å	2.5
3	C1-C2-N4-C5 178°; C2-N4-C5-C6 178°; C7-C8-C9-O10 1°; C8-C9-N11-C12 -176°; C9-N11-C12-F13 73°	3.4
4	C1-C2-N4-C5 177°; C2-N4-C5-C6 -180°; C7-C8-C9-O10 0°; C8-C9-N11-C12 -176°; C9-N11-C12-F13 72°	5.5
5	C1-C2-N4-C5 178°; C2-N4-C5-C6 -178°; C7-C8-C9-O10 0°; C8-C9-N11-C12 168°; C9-N11-C12-F13 -78°	7.5

CC(=O)Nc1ccc(C(=O)O)c(NS(=O)(=O)C2(C(C)C)CCC2)c1

conformer	shape	energy above the lowest (kJ/mol)
1	C1-C2-N4-C5 -179°; C2-N4-C5-C6 1°; C7-C8-C9-O10 178°; C8-C9-O11-H31 179°; C8-C12-N13-S14 -138°; hydrogen bond N13-H···O10 1.85 Å	0.0
2	C1-C2-N4-C5 177°; C2-N4-C5-C6 -2°; C7-C8-C9-O10 -176°; C8-C9-O11-H31 -179°; C8-C12-N13-S14 141°; hydrogen bond N13-H···O10 1.84 Å	0.3
3	C1-C2-N4-C5 180°; C2-N4-C5-C6 2°; C7-C8-C9-O10 176°; C8-C9-O11-H31 179°; C8-C12-N13-S14 -139°; hydrogen bond N13-H···O10 1.85 Å	0.4
4	C1-C2-N4-C5 178°; C2-N4-C5-C6 4°; C7-C8-C9-O10 177°; C8-C9-O11-H31 179°; C8-C12-N13-S14 -141°; hydrogen bond N13-H···O10 1.85 Å	3.0
5	C1-C2-N4-C5 174°; C2-N4-C5-C6 -151°; C7-C8-C9-O10 179°; C8-C9-O11-H31 180°; C8-C12-N13-S14 173°; hydrogen bond N13-H···O10 1.82 Å	7.1

CC(=O)Nc1ccc(C(=O)O)cc1C#N

conformer	shape	energy above the lowest (kJ/mol)
1	C1-C2-N4-C5 -178°; C2-N4-C5-C6 -1°; C7-C8-C9-O10 180°; C8-C9-O11-H22 -180°	0.0
2	C1-C2-N4-C5 -2°; C2-N4-C5-C6 -34°; C7-C8-C9-O10 1°; C8-C9-O11-H22 -180°	21.6
3	C1-C2-N4-C5 -2°; C2-N4-C5-C6 -34°; C7-C8-C9-O10 -179°; C8-C9-O11-H22 180°	22.4
4	C1-C2-N4-C5 -174°; C2-N4-C5-C6 123°; C7-C8-C9-O10 1°; C8-C9-O11-H22 180°	23.9
5	C1-C2-N4-C5 6°; C2-N4-C5-C6 120°; C7-C8-C9-O10 1°; C8-C9-O11-H22 -180°	28.0